Geometry (calculated, isolated molecules, Å, at the energy minimum)

12
C3H4BrNO3
C -0.653 0.626 1.273
O -1.453 -0.065 1.850
O 0.692 2.109 -0.894
C 0.308 0.049 0.242
Br 1.366 -2.482 -0.199
O -0.149 0.424 -2.095
C 0.318 0.974 -0.978
N -0.098 -1.302 -0.107
H -0.397 -0.491 -1.868
H -0.556 1.705 1.449
H -0.686 -1.658 0.645
H 1.308 0.111 0.682
SMILES: O=C[C@@H](NBr)C(=O)O